Bonds broken and formed (calculated, isolated molecules, 298.15 K, bond dissociation enthalpies in kJ/mol, from a machine-learned potential, ±2 kJ/mol):

CS(=O)(=O)c1nccs1 + CCl -> C + O=S(=O)(CCl)c1nccs1: ΔH 1.9 kJ/mol
  broken: H-C in CS(=O)(=O)c1nccs1 434.7, C-Cl in CCl 349.7
  formed: H-C in C 438.0, C-Cl in O=S(=O)(CCl)c1nccs1 344.5